# Conformers, calculated (isolated molecules, atoms numbered as in the SMILES, hydrogens last, from a machine-learned potential, ±0.1 kcal/mol)

## O=CCC(=O)/C=C/OC(F)(F)F

conformer: shape | energy above the lowest (kcal/mol)
1: O1-C2-C3-C4 -106°; C2-C3-C4-O5 -101°; C3-C4-C6-C7 -6°; C6-C7-O8-C9 177°; C7-O8-C9-F10 -62° | 0.00
2: O1-C2-C3-C4 139°; C2-C3-C4-O5 48°; C3-C4-C6-C7 -178°; C6-C7-O8-C9 179°; C7-O8-C9-F10 59° | 0.74
3: O1-C2-C3-C4 -136°; C2-C3-C4-O5 -16°; C3-C4-C6-C7 180°; C6-C7-O8-C9 -180°; C7-O8-C9-F10 180° | 0.87
4: O1-C2-C3-C4 -4°; C2-C3-C4-O5 -117°; C3-C4-C6-C7 177°; C6-C7-O8-C9 180°; C7-O8-C9-F10 -61° | 0.99
5: O1-C2-C3-C4 -129°; C2-C3-C4-O5 -1°; C3-C4-C6-C7 -1°; C6-C7-O8-C9 178°; C7-O8-C9-F10 -59° | 1.25

## O=CCC(=O)/C=C\OC(F)(F)F

1: O1-C2-C3-C4 -3°; C2-C3-C4-O5 109°; C3-C4-C6-C7 -1°; C6-C7-O8-C9 177°; C7-O8-C9-F10 -59° | 0.00
2: O1-C2-C3-C4 -127°; C2-C3-C4-O5 2°; C3-C4-C6-C7 1°; C6-C7-O8-C9 -176°; C7-O8-C9-F10 -180° | 0.54
3: O1-C2-C3-C4 -143°; C2-C3-C4-O5 112°; C3-C4-C6-C7 -11°; C6-C7-O8-C9 -176°; C7-O8-C9-F10 -61° | 1.45
4: O1-C2-C3-C4 -131°; C2-C3-C4-O5 -64°; C3-C4-C6-C7 174°; C6-C7-O8-C9 -178°; C7-O8-C9-F10 179° | 2.23

## O=CCC(=O)/C=C/[N+](=O)[O-]

1: O1-C2-C3-C4 103°; C2-C3-C4-O5 98°; C3-C4-C6-C7 7°; C6-C7-N8-O9 -1° | 0.00
2: O1-C2-C3-C4 -3°; C2-C3-C4-O5 -117°; C3-C4-C6-C7 -180°; C6-C7-N8-O9 3° | 0.14
3: O1-C2-C3-C4 -130°; C2-C3-C4-O5 0°; C3-C4-C6-C7 178°; C6-C7-N8-O9 178° | 0.64
4: O1-C2-C3-C4 8°; C2-C3-C4-O5 105°; C3-C4-C6-C7 4°; C6-C7-N8-O9 1° | 0.76
5: O1-C2-C3-C4 -128°; C2-C3-C4-O5 1°; C3-C4-C6-C7 -2°; C6-C7-N8-O9 179° | 0.86